# Dissociation curves of C=C=C[C@@H]1CO1 and N (ammonia), O···N (calculated, isolated molecules, molecules kept rigid in the shapes that they have in contact, zero with the same shapes far apart, ±0.004 eV)

distance (Å): interaction energy (eV)
- 2.71: -0.092
- 2.91: -0.187
- 3.11: -0.208
- 3.31: -0.197
- 3.51: -0.173
- 3.81: -0.134
- 4.11: -0.100
- 4.61: -0.060
- 5.11: -0.037
- 6.11: -0.016
- 7.11: -0.008
- 9.11: -0.003